Computed proton affinities (gas phase, 298.15 K, machine-learned potential, ±0.02 eV)

CS(=O)CC(O)O:

ion formed,atom,proton affinity (eV)
CS(=[OH+])CC(O)O,O,9.303

CS(=O)CC(O)[Si](C)(C)C:

ion formed,atom,proton affinity (eV)
CS(=[OH+])CC(O)[Si](C)(C)C,O,9.556

CSC(C)O:

ion formed,atom,proton affinity (eV)
C[SH+]C(C)O,S,8.656

CSCC(O)CC(=O)O:

ion formed,atom,proton affinity (eV)
CSCC(O)CC(O)=[OH+],O,8.931
C[SH+]CC(O)CC(=O)O,S,8.868

CSCC(O)c1ccco1:

ion formed,atom,proton affinity (eV)
C[SH+]CC(O)c1ccco1,S,8.854
CSCC([OH2+])c1ccco1,O,8.644

CSCCO:

ion formed,atom,proton affinity (eV)
C[SH+]CCO,S,8.822
CSCC[OH2+],O,8.439